Enthalpies of homolysis (calculated, gas phase, 298.15 K, some bonds left out, from a machine-learned potential, ±0.5 kcal/mol)

CC(=O)C1CN([N+](=O)[O-])CCO1

| bond | radicals formed | enthalpy of homolysis (kcal/mol) |
| --- | --- | --- |
| C-C | [CH3] (methyl radical) + O=[C]C1CN([N+](=O)[O-])CCO1 | 86.8 |
| C-C | C[C]=O (acetyl radical) + O=[N+]([O-])N1C[CH]OCC1 | 80.4 |
| C-H | [CH2]C(=O)C1CN([N+](=O)[O-])CCO1 + [H] (hydrogen atom) | 95.7 |
| C-H | CC(=O)[C]1CN([N+](=O)[O-])CCO1 + [H] (hydrogen atom) | 86.2 |
| C-H | CC(=O)C1[CH]N([N+](=O)[O-])CCO1 + [H] (hydrogen atom) | 96.6 |
| C-H | CC(=O)C1CN([N+](=O)[O-])[CH]CO1 + [H] (hydrogen atom) | 94.6 |
| C-H | CC(=O)C1CN([N+](=O)[O-])C[CH]O1 + [H] (hydrogen atom) | 98.0 |
| N-N | CC(=O)C1C[N]CCO1 + O=[N+][O-] | 47.0 |

CC(=O)C1CN(c2ccccc2)CCO1

| bond | radicals formed | enthalpy of homolysis (kcal/mol) |
| --- | --- | --- |
| C-C | [CH3] (methyl radical) + O=[C]C1CN(c2ccccc2)CCO1 | 85.6 |
| C-C | C[C]=O (acetyl radical) + [CH]1CN(c2ccccc2)CCO1 | 81.2 |
| C-N | CC(=O)C1C[N]CCO1 + [c]1ccccc1 (phenyl radical) | 95.7 |
| C-H | [CH2]C(=O)C1CN(c2ccccc2)CCO1 + [H] (hydrogen atom) | 95.5 |
| C-H | CC(=O)[C]1CN(c2ccccc2)CCO1 + [H] (hydrogen atom) | 85.0 |
| C-H | CC(=O)C1[CH]N(c2ccccc2)CCO1 + [H] (hydrogen atom) | 91.2 |
| C-H | CC(=O)C1CN(c2[c]cccc2)CCO1 + [H] (hydrogen atom) | 111.7 |
| C-H | CC(=O)C1CN(c2c[c]ccc2)CCO1 + [H] (hydrogen atom) | 112.3 |
| C-H | CC(=O)C1CN(c2cc[c]cc2)CCO1 + [H] (hydrogen atom) | 113.5 |
| C-H | CC(=O)C1CN(c2ccccc2)[CH]CO1 + [H] (hydrogen atom) | 91.3 |
| C-H | CC(=O)C1CN(c2ccccc2)C[CH]O1 + [H] (hydrogen atom) | 97.7 |

CC(=O)C1CNCCO1

| bond | radicals formed | enthalpy of homolysis (kcal/mol) |
| --- | --- | --- |
| C-C | [CH3] (methyl radical) + O=[C]C1CNCCO1 | 85.1 |
| C-C | C[C]=O (acetyl radical) + [CH]1CNCCO1 | 80.7 |
| C-H | [CH2]C(=O)C1CNCCO1 + [H] (hydrogen atom) | 95.5 |
| C-H | CC(=O)C1[CH]NCCO1 + [H] (hydrogen atom) | 92.0 |
| N-H | CC(=O)C1C[N]CCO1 + [H] (hydrogen atom) | 94.6 |
| C-H | CC(=O)C1CN[CH]CO1 + [H] (hydrogen atom) | 92.1 |
| C-H | CC(=O)C1CNC[CH]O1 + [H] (hydrogen atom) | 96.8 |

CC(=O)N1CCOC(C(C)C)C1

| bond | radicals formed | enthalpy of homolysis (kcal/mol) |
| --- | --- | --- |
| C-C | [CH3] (methyl radical) + CC(C)C1CN([C]=O)CCO1 | 86.2 |
| C-N | C[C]=O (acetyl radical) + CC(C)C1C[N]CCO1 | 90.7 |
| C-C | CC(=O)N1C[CH]OCC1 + C[CH]C (isopropyl radical) | 87.8 |
| C-C | C[CH]C1CN(C(C)=O)CCO1 + [CH3] (methyl radical) | 89.0 |
| C-H | [CH2]C(=O)N1CCOC(C(C)C)C1 + [H] (hydrogen atom) | 99.1 |
| C-H | CC(=O)N1[CH]COC(C(C)C)C1 + [H] (hydrogen atom) | 94.7 |
| C-H | CC(=O)N1C[CH]OC(C(C)C)C1 + [H] (hydrogen atom) | 97.0 |
| C-H | CC(=O)N1CCO[C](C(C)C)C1 + [H] (hydrogen atom) | 96.2 |
| C-H | C[C](C)C1CN(C(C)=O)CCO1 + [H] (hydrogen atom) | 97.6 |
| C-H | [CH2]C(C)C1CN(C(C)=O)CCO1 + [H] (hydrogen atom) | 101.8 |
| C-H | CC(=O)N1[CH]C(C(C)C)OCC1 + [H] (hydrogen atom) | 92.8 |